# Conformers (calculated, gas phase, atoms numbered as in the SMILES, hydrogens last, from a machine-learned potential, ±0.4 kJ/mol)

## N[C@@H]1CC[C@H]1c1cccs1

conformer,shape,energy above the lowest (kJ/mol)
1,H11-N1-C2-C3 179°; C4-C5-C6-C7 -129°,0.00
2,H11-N1-C2-C3 45°; C4-C5-C6-C7 139°,3.92
3,H11-N1-C2-C3 -66°; C4-C5-C6-C7 3°,5.12
4,H11-N1-C2-C3 -71°; C4-C5-C6-C7 12°,12.53
5,H11-N1-C2-C3 50°; C4-C5-C6-C7 15°,15.10

## NC[C@@H]1CC[C@H]1C1CCC1

conformer,shape,energy above the lowest (kJ/mol)
1,H11-N1-C2-C3 -57°; N1-C2-C3-C4 174°; C5-C6-C7-C8 -66°,0.00
2,H11-N1-C2-C3 -60°; N1-C2-C3-C4 -67°; C5-C6-C7-C8 -74°,0.19
3,H11-N1-C2-C3 -180°; N1-C2-C3-C4 -71°; C5-C6-C7-C8 -55°,2.17
4,H11-N1-C2-C3 -65°; N1-C2-C3-C4 -67°; C5-C6-C7-C8 54°,3.61
5,H11-N1-C2-C3 60°; N1-C2-C3-C4 53°; C5-C6-C7-C8 -55°,4.02

## NC[C@@H]1CC[C@H]1C=O

conformer,shape,energy above the lowest (kJ/mol)
1,H9-N1-C2-C3 -173°; N1-C2-C3-C4 169°; C5-C6-C7-O8 5°,0.00
2,H9-N1-C2-C3 165°; N1-C2-C3-C4 52°; C5-C6-C7-O8 112°,2.51
3,H9-N1-C2-C3 54°; N1-C2-C3-C4 169°; C5-C6-C7-O8 111°,3.02
4,H9-N1-C2-C3 176°; N1-C2-C3-C4 -67°; C5-C6-C7-O8 109°,4.13
5,H9-N1-C2-C3 82°; N1-C2-C3-C4 56°; C5-C6-C7-O8 111°,4.79